## Calculated geometry (isolated molecules, Å, at the energy minimum)

### COC(=O)[C@]12CN[C@@H]1[C@H](NN)CN(C(=O)OC1CCCC1)C2, C14H24N4O4

46
COC(=O)[C@]12CN[C@@H]1[C@H](NN)CN(C(=O)OC1CCCC1)C2
H -3.56 -4.66 1.28
H 3.05 -0.58 0.36
N 2.06 1.08 -1.53
H -4.22 -3.08 0.93
H 2.33 -0.86 -1.75
O -1.09 0.75 -0.51
C 1.88 2.55 0.43
C -1.71 -2.53 -0.50
N 1.26 -0.01 1.19
H -2.60 -2.06 2.23
H -0.62 4.19 0.55
H -3.46 -3.61 -1.27
H -0.98 -2.57 -1.30
N 1.51 3.96 0.07
O -0.42 -1.49 1.35
H -2.14 2.01 -2.45
H -2.17 -4.63 -0.65
C 0.75 -1.21 0.77
H -1.92 -3.62 2.65
H 3.69 -0.00 -2.04
N 2.68 -0.02 -2.19
H 2.07 1.85 -2.18
H -2.23 -1.57 -0.54
C 0.41 1.06 1.75
H 1.18 3.97 -0.89
C 2.61 0.33 0.76
O 1.33 -1.96 0.01
C 0.28 3.71 0.92
C -1.07 -2.68 0.87
H 3.19 0.64 1.63
H -0.97 2.96 -3.40
H -0.65 1.25 -3.02
O -0.39 2.62 -1.50
H -0.57 0.65 1.94
H -0.33 -3.48 0.86
C -2.23 -2.99 1.82
H 3.74 1.76 -0.39
H 0.49 4.00 1.94
H 0.85 1.42 2.68
C 0.42 2.17 0.71
C -1.09 2.17 -2.67
H 2.36 2.66 1.41
C -3.30 -3.67 0.93
C 2.68 1.48 -0.28
C -0.40 1.74 -0.49
C -2.70 -3.69 -0.49

Rotational constants (GHz): 0.494, 0.199, 0.188

### COC(=O)[C@]12CN[C@@H]1[C@@H](NN)CN(C(=O)OC1CCCC1)C2, C14H24N4O4

46
COC(=O)[C@]12CN[C@@H]1[C@@H](NN)CN(C(=O)OC1CCCC1)C2
H -2.50 1.23 -3.84
O -1.04 -1.76 -1.20
H 2.41 -0.36 -1.31
H 2.70 -3.88 -0.03
H -3.57 2.78 -0.23
C -2.24 1.09 0.50
O -2.32 1.27 -1.83
C -1.46 1.27 -0.80
H -3.98 2.10 1.38
H -3.11 -0.58 1.57
N -2.00 2.99 1.30
C 2.84 -2.89 -0.46
N -1.14 -0.96 0.94
C -0.41 -0.41 2.08
H 1.22 1.17 3.48
H 3.86 -1.18 -3.09
C -0.18 1.13 2.02
C -2.48 -0.40 0.69
H 1.08 3.36 2.94
H 3.85 -3.87 -2.13
H 0.36 3.20 4.41
O 0.78 -1.79 0.14
H -2.21 3.63 2.06
N 0.28 1.53 3.34
H 0.94 -3.01 -1.51
H 2.72 -2.42 -3.54
H 0.51 1.39 1.22
C 2.02 -1.18 -1.92
C -0.51 -1.51 -0.13
C 1.55 -2.28 -0.97
C 3.77 -2.88 -1.69
H -0.99 -0.60 2.98
H -1.12 0.28 -3.20
O -0.27 1.32 -0.93
H 1.22 -0.79 -2.54
N 0.28 2.96 3.43
C -3.18 2.31 0.67
C 3.14 -1.88 -2.69
H 4.78 -2.58 -1.41
H 3.23 -2.24 0.33
H -1.03 2.06 -3.25
C -1.69 1.21 -3.11
H 0.53 -0.94 2.17
H -2.90 -0.90 -0.17
H -2.17 1.33 2.60
C -1.56 1.66 1.74

Rotational constants (GHz): 0.431, 0.208, 0.172

### F[C@H](COc1ccccc1)c1ccncc1, C13H12FNO

28
F[C@H](COc1ccccc1)c1ccncc1
C -2.53 0.14 -2.14
H 0.29 -0.92 -0.03
C 3.10 1.58 3.14
H 3.97 2.17 3.41
C 2.63 1.62 1.84
C -1.27 -0.42 -2.26
C 0.07 0.13 -0.24
C -3.63 -0.58 -2.60
C -2.32 -2.32 -3.25
H -0.87 0.41 0.24
N -3.54 -1.79 -3.15
C 0.86 0.08 2.44
C -0.06 0.30 -1.74
H -4.62 -0.16 -2.53
C 2.47 0.80 4.11
H 2.84 0.77 5.12
C 1.51 0.86 1.49
H 3.11 2.22 1.08
F 1.08 -0.20 -2.34
H -0.20 -2.16 -2.95
H -0.01 -0.50 2.18
H -2.67 1.13 -1.72
H 0.85 -0.56 4.48
C -1.16 -1.68 -2.83
O 1.12 0.97 0.18
H -2.27 -3.30 -3.70
H -0.11 1.37 -1.98
C 1.35 0.05 3.75

Rotational constants (GHz): 1.506, 0.210, 0.199